Computed tautomers (gas phase, 298.15 K, ±0.4 to 1 kcal/mol):

{"tautomer_a": "Cc1ncnc(COP(C)C)c1N(C)c1nc2ncccc2o1", "tautomer_b": "C=C1NC=NC(COP(C)C)=C1N(C)c1nc2ncccc2o1", "delta_h_a_to_b_kcal_per_mol": 17.3, "delta_g_a_to_b_kcal_per_mol": 18.0}
{"tautomer_a": "Cc1ncnc(COP(C)C)c1N(C)c1nc2ncccc2o1", "tautomer_b": "C=C1N=CNC(COP(C)C)=C1N(C)c1nc2ncccc2o1", "delta_h_a_to_b_kcal_per_mol": 19.3, "delta_g_a_to_b_kcal_per_mol": 19.5}
{"tautomer_a": "Cc1ncnc(NO)n1", "tautomer_b": "Cc1nc(=NO)nc[nH]1", "delta_h_a_to_b_kcal_per_mol": 10.9, "delta_g_a_to_b_kcal_per_mol": 11.0}
{"tautomer_a": "Cc1ncnc(NO)n1", "tautomer_b": "C=C1NC=NC(=NO)N1", "delta_h_a_to_b_kcal_per_mol": 16.6, "delta_g_a_to_b_kcal_per_mol": 16.7}
{"tautomer_a": "Cc1ncnc(NO)n1", "tautomer_b": "Cc1ncnc(=NO)[nH]1", "delta_h_a_to_b_kcal_per_mol": 5.4, "delta_g_a_to_b_kcal_per_mol": 5.5}
{"tautomer_a": "Cc1ncnc(NO)n1", "tautomer_b": "C=C1N=CN=C(NO)N1", "delta_h_a_to_b_kcal_per_mol": 20.3, "delta_g_a_to_b_kcal_per_mol": 20.9}
{"tautomer_a": "Cc1ncncc1C(C)(C)C", "tautomer_b": "C=C1NC=NC=C1C(C)(C)C", "delta_h_a_to_b_kcal_per_mol": 17.2, "delta_g_a_to_b_kcal_per_mol": 17.5}
{"tautomer_a": "Cc1ncncc1C(C)(C)C", "tautomer_b": "C=C1N=CNC=C1C(C)(C)C", "delta_h_a_to_b_kcal_per_mol": 19.0, "delta_g_a_to_b_kcal_per_mol": 19.0}